Tautomers (calculated, gas phase, 298.15 K, ±0.7 to 1.7 kJ/mol):

tautomer A	tautomer B	ΔH (A to B) (kJ/mol)	ΔG (A to B) (kJ/mol)	B at equilibrium (%)
C=CC1C=C(O)NC1	C=CC1CNC(=O)C1	-111	-111	>99
C=CC1CN=C(O)C1	C=CC1CNC(=O)C1	-48	-48	>99
N=CS	NC=S	-37	-37	>99
CC(O)=NC(C)O	CC(=O)NC(C)O	-57	-59	>99
C=C(O)NC(C)O	CC(=O)NC(C)O	-113	-115	>99
N=c1ncc(CN)c[nH]1	NCc1cnc(N)nc1	-71	-70	>99
Cc1coc(C(=N)O)n1	Cc1coc(C(N)=O)n1	-53	-55	>99
CC(C)C1=CCC(=O)O1	CC(C)c1ccc(O)o1	54	51	<1
OC(O)=C1CC=CCC1	O=C(O)C1CC=CCC1	-108	-105	>99
C=C(O)OC(C)C=O	CC(=O)OC(C)C=O	-108	-110	>99
CC(=O)OC(C)=CO	CC(=O)OC(C)C=O	-33	-33	>99
C=C(O)OC(C)=CO	CC(=O)OC(C)C=O	-133	-136	>99
O=[N+]([O-])C1=CN1	O=[N+]([O-])C1C=N1	-188	-185	>99
[O-][N+](O)=c1cn1	O=[N+]([O-])C1C=N1	-155	-149	>99
CCN=C(O)NCF	CCNC(=O)NCF	-75	-74	>99
CCNC(O)=NCF	CCNC(=O)NCF	-62	-62	>99
CS(=O)C=CN	CS(=O)CC=N	11	8	4
C=C(O)OC(C)CN	CC(=O)OC(C)CN	-104	-110	>99